Distorted molecules, computed positions (Å), relaxed positions (Å), forces (eV/Å, ±0.009) and work on the way back, half of force times distance (eV). Atoms in the order of the SMILES, hydrogens last

# COc1ccc(C/N=C/C(N)=O)cc1

Positions:
C1 -4.32 1.93 0.08
O2 -3.40 1.48 1.04
C3 -2.16 1.29 0.77
C4 -1.62 1.40 -0.50
C5 -0.30 1.11 -0.76
C6 0.65 0.81 0.20
C7 2.09 0.44 0.06
N8 2.27 -0.99 0.05
C9 2.65 -1.56 -1.05
C10 2.83 -3.03 -1.10
N11 2.68 -3.76 0.08
O12 3.26 -3.57 -2.01
C13 0.10 0.60 1.55
C14 -1.28 0.89 1.81
H15 -3.92 2.81 -0.36
H16 -5.20 2.07 0.49
H17 -4.36 1.18 -0.79
H18 -2.23 1.70 -1.41
H19 0.22 1.25 -1.74
H20 2.40 0.84 -0.95
H21 2.74 0.79 0.69
H22 2.85 -1.07 -1.98
H23 2.26 -3.17 0.94
H24 2.75 -4.68 0.09
H25 0.76 0.33 2.29
H26 -1.69 0.74 2.85

Relaxed positions:
C1 -4.27 1.90 0.04
O2 -3.39 1.50 1.08
C3 -2.10 1.28 0.73
C4 -1.59 1.41 -0.56
C5 -0.24 1.14 -0.79
C6 0.61 0.76 0.24
C7 2.06 0.44 -0.03
N8 2.27 -1.00 0.02
C9 2.67 -1.57 -1.04
C10 2.88 -3.06 -1.07
N11 2.64 -3.69 0.09
O12 3.26 -3.60 -2.10
C13 0.08 0.63 1.53
C14 -1.25 0.88 1.78
H15 -3.95 2.85 -0.40
H16 -5.24 2.02 0.50
H17 -4.33 1.15 -0.74
H18 -2.22 1.71 -1.38
H19 0.15 1.24 -1.79
H20 2.35 0.86 -1.00
H21 2.68 0.89 0.74
H22 2.87 -1.06 -1.98
H23 2.29 -3.15 0.87
H24 2.72 -4.68 0.14
H25 0.73 0.33 2.34
H26 -1.67 0.79 2.77

Forces:
C1 4.86 -2.16 -4.15
O2 -2.66 0.10 2.20
C3 3.03 -0.80 -0.46
C4 -1.15 0.45 -2.11
C5 3.35 0.50 -1.37
C6 -2.20 -1.13 4.50
C7 -2.89 -1.21 -6.66
N8 0.30 -1.67 -1.25
C9 -1.15 0.73 2.64
C10 -1.24 0.71 6.58
N11 -2.49 9.41 3.00
O12 2.40 -2.82 -6.96
C13 -2.51 1.97 -3.64
C14 1.02 -0.62 0.58
H15 -0.04 0.99 -0.30
H16 -4.24 0.57 2.24
H17 -0.27 0.87 1.29
H18 0.68 -0.42 1.55
H19 -1.37 -0.07 0.42
H20 -0.03 -0.13 0.62
H21 3.08 2.40 4.18
H22 0.13 0.53 -0.69
H23 1.42 -2.37 -2.91
H24 0.38 -5.35 -0.04
H25 1.20 -0.70 1.93
H26 0.38 0.23 -1.18

Work:
C1 0.24
O2 0.03
C3 0.10
C4 0.05
C5 0.13
C6 0.16
C7 0.34
N8 0.03
C9 0.00
C10 0.06
N11 0.39
O12 0.36
C13 0.09
C14 0.01
H15 0.03
H16 0.08
H17 0.02
H18 0.02
H19 0.04
H20 -0.02
H21 0.13
H22 0.00
H23 0.10
H24 -0.01
H25 0.03
H26 0.06

Sum of the work: 2.47 eV. Energy above the relaxed shape: 2.54 eV

# CO[C@H](N)C(=O)NCCC#N

Positions:
C1 -1.53 0.36 1.74
O2 -1.28 1.45 0.97
C3 -1.28 1.38 -0.53
N4 -2.35 0.60 -0.91
C5 -0.30 0.45 -1.01
O6 -0.18 -0.23 -2.23
N7 0.94 0.88 -0.26
C8 2.15 -0.08 -0.54
C9 2.09 -1.66 -0.45
C10 1.79 -2.02 0.97
N11 1.69 -1.91 2.17
H12 -1.00 -0.65 1.22
H13 -1.24 0.59 2.81
H14 -2.82 0.02 1.71
H15 -1.06 2.39 -0.80
H16 -3.31 1.44 -0.91
H17 -2.41 0.14 -1.86
H18 1.04 0.82 0.66
H19 2.93 0.31 -0.05
H20 2.35 0.01 -1.69
H21 2.84 -2.06 -0.57
H22 1.35 -1.86 -0.96

Relaxed positions:
C1 -1.61 0.28 1.66
O2 -1.25 1.46 0.95
C3 -1.32 1.32 -0.46
N4 -2.54 0.75 -0.92
C5 -0.14 0.48 -0.98
O6 -0.22 -0.20 -1.99
N7 0.99 0.60 -0.25
C8 2.17 -0.15 -0.59
C9 2.03 -1.64 -0.28
C10 1.77 -1.86 1.15
N11 1.55 -1.97 2.28
H12 -1.01 -0.58 1.35
H13 -1.40 0.48 2.71
H14 -2.66 0.04 1.52
H15 -1.15 2.34 -0.81
H16 -3.23 1.44 -1.15
H17 -2.35 0.16 -1.73
H18 0.91 1.06 0.64
H19 3.01 0.27 -0.05
H20 2.35 -0.04 -1.66
H21 2.93 -2.18 -0.56
H22 1.20 -2.05 -0.85

Forces:
C1 -2.82 -4.46 -0.63
O2 0.76 2.35 -1.92
C3 -1.21 -2.08 2.13
N4 -8.71 3.59 -1.48
C5 8.42 -1.33 -4.44
O6 -1.05 3.63 7.35
N7 1.05 -5.20 -7.07
C8 -2.41 -0.65 -5.52
C9 -7.37 9.96 9.57
C10 -0.45 1.45 5.02
N11 0.24 -0.89 -4.90
H12 -1.13 2.39 1.88
H13 -0.15 -0.50 -1.58
H14 3.73 1.01 0.23
H15 -0.35 0.42 -0.36
H16 3.06 -3.71 -0.02
H17 0.87 1.14 1.39
H18 -1.44 0.55 5.47
H19 2.91 1.37 1.98
H20 -0.14 0.30 1.91
H21 13.15 -6.51 -3.43
H22 -6.94 -2.84 -5.60

Work:
C1 0.32
O2 0.04
C3 0.16
N4 1.10
C5 0.59
O6 0.96
N7 0.72
C8 0.14
C9 1.13
C10 0.57
N11 -0.26
H12 0.21
H13 0.12
H14 0.29
H15 0.01
H16 0.12
H17 0.13
H18 0.10
H19 0.09
H20 0.02
H21 0.97
H22 0.48

Sum of the work: 8.01 eV. Energy above the relaxed shape: 8.54 eV

# C#CCCN(C=O)CCC(=O)O

Positions:
C1 3.33 0.98 1.85
C2 2.75 0.02 1.35
C3 2.02 -1.12 0.75
C4 0.51 -0.91 0.96
N5 -0.01 0.32 0.35
C6 -0.19 1.45 1.07
O7 -0.51 2.55 0.59
C8 -0.10 0.41 -1.11
C9 -1.57 0.54 -1.59
C10 -2.32 -0.79 -1.38
O11 -1.86 -1.81 -1.11
O12 -3.62 -0.56 -1.57
H13 3.85 1.80 2.28
H14 2.32 -2.01 1.24
H15 2.23 -1.12 -0.31
H16 -0.06 -1.75 0.54
H17 0.28 -0.81 2.01
H18 -0.07 1.28 2.19
H19 0.46 1.31 -1.45
H20 0.40 -0.46 -1.56
H21 -1.57 0.76 -2.62
H22 -2.05 1.32 -1.11
H23 -4.02 -1.43 -1.46

Relaxed positions:
C1 3.33 0.96 1.85
C2 2.76 0.02 1.35
C3 1.99 -1.07 0.77
C4 0.48 -0.89 0.97
N5 -0.02 0.32 0.35
C6 -0.23 1.45 1.07
O7 -0.55 2.52 0.58
C8 -0.10 0.42 -1.10
C9 -1.54 0.53 -1.59
C10 -2.31 -0.74 -1.37
O11 -1.85 -1.81 -1.06
O12 -3.63 -0.56 -1.59
H13 3.86 1.78 2.28
H14 2.29 -2.02 1.22
H15 2.22 -1.15 -0.30
H16 -0.05 -1.74 0.56
H17 0.27 -0.83 2.03
H18 -0.09 1.30 2.15
H19 0.45 1.30 -1.43
H20 0.37 -0.47 -1.53
H21 -1.56 0.74 -2.66
H22 -2.04 1.35 -1.10
H23 -4.05 -1.42 -1.45

Forces:
C1 -1.24 -2.02 -1.02
C2 1.04 1.31 0.66
C3 -0.58 2.40 0.60
C4 -0.43 0.06 -0.89
N5 0.33 -0.56 -0.17
C6 -0.47 1.66 0.03
O7 0.54 -1.93 0.83
C8 0.14 0.94 -0.52
C9 1.97 -2.98 0.53
C10 -0.62 5.98 -1.15
O11 1.91 -4.53 1.13
O12 -0.87 -0.48 -0.09
H13 0.07 0.16 0.07
H14 0.33 -1.14 0.19
H15 0.20 -0.40 -0.41
H16 0.25 0.28 0.24
H17 0.01 -0.19 0.56
H18 -0.07 0.16 -0.99
H19 -0.50 -0.66 0.31
H20 -0.43 0.26 0.31
H21 -0.06 0.19 -1.41
H22 -1.05 1.57 1.20
H23 -0.47 -0.07 -0.01

Work:
C1 0.02
C2 0.01
C3 0.07
C4 0.00
N5 0.00
C6 0.01
O7 0.01
C8 0.00
C9 0.04
C10 0.14
O11 0.04
O12 0.01
H13 0.00
H14 0.00
H15 0.00
H16 0.01
H17 0.01
H18 0.02
H19 0.01
H20 0.01
H21 0.03
H22 0.02
H23 0.01

Sum of the work: 0.47 eV. Energy above the relaxed shape: 0.50 eV

# CC(=O)C[C@H]1N[C@H]1C(F)F

Positions:
C1 -0.98 0.24 -2.58
C2 -1.25 0.40 -1.11
O3 -1.85 1.42 -0.72
C4 -0.73 -0.69 -0.22
C5 -0.51 -0.24 1.22
N6 0.37 -0.97 2.06
C7 0.76 0.31 1.66
C8 1.95 0.28 0.80
F9 1.88 1.16 -0.21
F10 3.08 0.63 1.39
H11 -1.54 0.97 -3.18
H12 -1.29 -0.82 -2.93
H13 0.06 0.33 -2.76
H14 -1.56 -1.54 -0.10
H15 0.19 -1.21 -0.62
H16 -1.39 0.30 1.65
H17 -0.03 -1.04 3.01
H18 0.78 1.10 2.38
H19 2.12 -0.68 0.33

Relaxed positions:
C1 -1.01 0.22 -2.58
C2 -1.26 0.40 -1.11
O3 -1.85 1.37 -0.67
C4 -0.77 -0.70 -0.19
C5 -0.53 -0.20 1.20
N6 0.33 -1.03 2.07
C7 0.79 0.30 1.64
C8 1.97 0.27 0.73
F9 1.84 1.22 -0.24
F10 3.10 0.57 1.42
H11 -1.56 0.96 -3.15
H12 -1.28 -0.79 -2.89
H13 0.06 0.34 -2.76
H14 -1.54 -1.48 -0.18
H15 0.12 -1.17 -0.61
H16 -1.37 0.29 1.66
H17 0.00 -0.99 3.03
H18 0.81 1.11 2.36
H19 2.12 -0.69 0.25

Forces:
C1 -1.99 -1.77 -0.86
C2 -0.76 1.95 -0.41
O3 0.94 -1.95 0.04
C4 -0.77 -2.39 1.41
C5 -1.70 1.45 -1.56
N6 -1.11 -2.86 2.29
C7 1.07 1.92 0.78
C8 0.66 -0.43 -1.80
F9 -0.91 0.88 -1.05
F10 1.04 0.05 1.71
H11 0.35 -0.27 0.47
H12 0.59 1.65 0.60
H13 1.12 0.10 -0.21
H14 1.54 1.61 -0.75
H15 -1.23 0.73 0.27
H16 0.73 -0.71 -0.26
H17 0.76 0.20 -0.90
H18 -0.14 0.28 0.05
H19 -0.20 -0.45 0.18

Work:
C1 0.05
C2 0.00
O3 0.05
C4 0.05
C5 0.06
N6 0.12
C7 0.00
C8 0.07
F9 0.06
F10 0.03
H11 0.00
H12 0.04
H13 0.00
H14 0.09
H15 0.06
H16 0.01
H17 0.01
H18 0.00
H19 0.00

Sum of the work: 0.70 eV. Energy above the relaxed shape: 0.71 eV